Boat cut from silicon carbide, C14H36Si15, heated, 1.5 ps at each temperature, calculated

| temperature (K) | bonds left from before heating | pieces | outcome |
| --- | --- | --- | --- |
| 300 | 100% | 1 | holds its shape |
| 700 | 100% | 1 | holds its shape |
| 1100 | 100% | 1 | holds its shape |
| 1600 | 100% | 1 | holds its shape |
| 2200 | 99% | 1 | holds its shape |

* * *

Heart cut from potassium bromide, K15Br15, heated, 1.5 ps at each temperature

temperature (K),bonds left from before heating,pieces,outcome
300,100%,1,bends but holds
700,97%,1,bends but holds
1100,81%,1,rearranges
1600,74%,1,rearranges
2200,52%,1,loses its order and draws into a ball

* * *

Ladder cut from silver chloride, Ag13Cl13

Root-mean-square spreads of the atoms along three axes (Å): as cut 4.3 × 3.6 × 1.0, relaxed 3.4 × 2.3 × 1.5

Energy released: 9.7 eV, ±2%

As cut (Å):
Ag (-5.39, -0.01, 0.01); Cl (-5.41, -0.00, 2.67); Ag (-5.41, 0.02, 5.39); Cl (-5.41, -0.00, 8.13); Ag (-5.42, 0.01, 10.79); Cl (-2.69, 0.05, -0.01); Ag (-2.68, 0.01, 2.71); Cl (-2.67, 0.04, 5.41); Ag (-2.72, -0.01, 8.10); Cl (-2.71, 0.03, 10.79); Ag (-0.04, -2.71, 2.69); Cl (-0.00, -0.02, 2.76); Cl (-0.01, -0.02, 8.10); Cl (2.71, -2.67, 2.70); Ag (2.72, 0.02, 2.69); Ag (2.71, -0.00, 8.08); Cl (5.38, -2.67, -0.00); Ag (5.42, -2.71, 2.69); Cl (5.44, -2.70, 5.39); Ag (5.40, -2.69, 8.10); Cl (5.38, -2.69, 10.79); Ag (5.38, 0.02, 0.03); Cl (5.39, -0.02, 2.69); Ag (5.36, 0.01, 5.41); Cl (5.42, 0.00, 8.08); Ag (5.38, -0.02, 10.84)

Relaxed (Å):
Ag -3.51 0.94 2.26
Cl -5.33 0.54 3.71
Ag -4.69 -0.76 5.57
Cl -4.23 -2.06 7.47
Ag -1.94 -1.67 7.14
Cl -1.85 1.58 0.71
Ag -0.28 0.93 2.35
Cl -1.63 -1.63 3.15
Ag -1.99 0.11 4.72
Cl -1.96 1.63 6.52
Ag 0.63 -1.98 4.29
Cl 1.52 0.81 3.96
Cl 0.42 -1.56 6.79
Cl 2.31 -2.92 2.60
Ag 3.50 -0.88 3.44
Ag 0.47 1.28 6.42
Cl 6.73 -4.04 3.88
Ag 4.42 -3.74 3.38
Cl 3.96 -2.50 6.24
Ag 2.81 -2.32 8.33
Cl 1.99 -1.56 10.45
Ag 6.29 -1.74 4.28
Cl 5.38 0.46 4.39
Ag 3.62 -0.01 6.37
Cl 2.67 2.02 7.47
Ag 2.21 0.37 9.11

* * *

Spiral cut from silver, Ag48

Root-mean-square spreads of the atoms along three axes (Å): as cut 4.7 × 4.6 × 3.7, relaxed 3.1 × 2.4 × 2.1

Energy released: 35.6 eV, error not measured

As cut (Å):
Ag (-8.11, -2.04, 6.11); Ag (-8.09, 0.00, 4.07); Ag (-8.11, 4.03, 4.04); Ag (-8.11, 4.07, 12.16); Ag (-6.10, -4.05, 6.09); Ag (-6.06, -2.01, 4.08); Ag (-6.11, -0.01, 6.05); Ag (-6.11, 2.04, 4.05); Ag (-6.09, 4.05, 2.03); Ag (-6.09, 4.08, 14.20); Ag (-6.10, 6.07, 4.02); Ag (-6.10, 6.09, 12.17); Ag (-4.07, -6.11, 6.10); Ag (-4.06, -4.07, 4.08); Ag (-4.05, 4.07, 4.04); Ag (-4.05, 4.08, 12.18); Ag (-4.07, 6.09, 2.02); Ag (-4.04, 6.08, 10.16); Ag (-4.07, 8.10, 4.08); Ag (-4.03, 8.12, 12.15); Ag (-2.01, -6.09, 8.10); Ag (-2.03, -4.06, 6.07); Ag (-2.04, 6.09, 4.07); Ag (-2.04, 6.12, 12.18); Ag (-2.03, 8.09, 2.03); Ag (-2.03, 8.15, 10.13); Ag (0.03, -6.10, 6.09); Ag (0.03, 6.10, 2.02); Ag (0.02, 6.07, 10.15); Ag (-0.00, 8.13, 4.04); Ag (2.06, -6.11, 8.12); Ag (2.03, -4.04, 6.11); Ag (2.06, 6.08, 0.01); Ag (2.05, 6.09, 8.14); Ag (2.03, 8.13, 2.02); Ag (2.01, 8.16, 10.13); Ag (4.06, -4.06, 8.13); Ag (4.04, 4.06, 0.01); Ag (4.07, 4.05, 8.08); Ag (4.02, 6.11, 2.01); Ag (4.02, 6.11, 10.11); Ag (6.11, -2.05, 8.14); Ag (6.07, 0.01, 2.05); Ag (6.09, -0.01, 10.18); Ag (6.15, 2.02, 0.00); Ag (6.06, 2.03, 8.12); Ag (6.09, 4.06, 2.04); Ag (6.08, 4.05, 10.17)

Relaxed (Å):
Ag (-4.97, -1.21, 7.67); Ag (-5.29, 0.63, 5.67); Ag (-5.32, 3.26, 4.34); Ag (-5.95, 2.83, 7.21); Ag (-2.38, -1.70, 8.40); Ag (-3.50, -1.50, 5.34); Ag (-3.67, 1.04, 8.53); Ag (-3.46, 2.59, 6.13); Ag (-2.65, 3.45, 3.64); Ag (-2.19, 2.65, 10.54); Ag (-4.82, 5.27, 6.25); Ag (-3.87, 3.95, 8.67); Ag (-1.10, -2.60, 6.04); Ag (-0.89, -0.68, 3.98); Ag (-0.57, 2.73, 5.33); Ag (-1.40, 2.64, 7.94); Ag (-3.79, 5.81, 3.68); Ag (-2.12, 4.94, 6.67); Ag (-2.67, 7.41, 5.57); Ag (-3.43, 6.72, 8.28); Ag (-0.80, -3.93, 8.45); Ag (-1.74, 0.26, 6.48); Ag (-0.70, 5.36, 4.48); Ag (-1.30, 5.07, 9.37); Ag (-1.59, 7.35, 2.91); Ag (-0.77, 7.17, 7.57); Ag (0.56, -1.61, 8.02); Ag (-1.15, 4.74, 1.82); Ag (0.61, 4.62, 7.28); Ag (0.28, 7.82, 5.04); Ag (-0.37, -1.98, 10.52); Ag (-0.99, 0.43, 9.45); Ag (1.02, 3.53, 0.77); Ag (2.13, 5.65, 5.09); Ag (1.07, 6.31, 2.58); Ag (1.91, 7.22, 7.29); Ag (1.70, 0.19, 9.78); Ag (-0.67, 1.86, 2.55); Ag (2.42, 2.92, 5.83); Ag (1.29, 3.65, 3.41); Ag (3.31, 4.86, 7.58); Ag (3.06, -0.34, 7.29); Ag (1.35, -1.47, 5.42); Ag (3.06, 2.23, 8.43); Ag (-3.15, 0.83, 3.90); Ag (0.81, 1.08, 7.17); Ag (1.35, 0.95, 4.26); Ag (0.67, 2.87, 9.67)